Geometry and vibrations, calculated (isolated molecules, Å, at the energy minimum):

COc1cnc(S)c(NC2CCCC2)c1N, C11H17N3OS

Vibrational wavenumbers, cm⁻¹: 35, 48, 63, 87, 91, 123, 168, 193, 223, 235, 253, 260, 298, 317, 330, 369, 384, 425, 445, 488, 525, 547, 576, 596, 632, 643, 657, 678, 711, 761, 783, 834, 861, 886, 889, 890, 913, 926, 940, 968, 992, 1022, 1038, 1052, 1108, 1121, 1184, 1191, 1198, 1215, 1227, 1237, 1246, 1255, 1302, 1313, 1319, 1329, 1338, 1344, 1348, 1361, 1375, 1425, 1481, 1489, 1493, 1499, 1502, 1505, 1518, 1519, 1541, 1599, 1641, 1654, 2721, 3025, 3031, 3039, 3045, 3050, 3082, 3094, 3101, 3103, 3105, 3113, 3159, 3203, 3517, 3540, 3663
Zero-point energy: 173.9 kcal/mol
Entropy at 298.15 K (vibrations below 60 cm^-1 counted as 60): 527.0 J/(mol K)
Rotational constants (GHz): 0.825, 0.306, 0.243

33
C11H17N3OS
C -1.748 0.320 4.755
O -1.328 -0.399 3.611
C -1.271 0.304 2.443
C -1.578 1.643 2.287
N -1.539 2.268 1.099
C -1.168 1.558 0.045
S -1.119 2.380 -1.526
C -0.831 0.198 0.086
N -0.492 -0.563 -1.055
C 0.936 -0.908 -1.203
C 1.870 0.305 -1.368
C 2.009 0.470 -2.878
C 2.147 -0.976 -3.348
C 1.118 -1.734 -2.497
C -0.904 -0.449 1.318
N -0.609 -1.790 1.436
H -1.752 -0.391 5.574
H -2.752 0.724 4.616
H -1.058 1.134 4.981
H -1.874 2.252 3.129
H -1.682 3.492 -1.045
H -0.840 -0.125 -1.899
H 1.208 -1.478 -0.316
H 2.847 0.061 -0.944
H 1.496 1.187 -0.851
H 1.102 0.919 -3.292
H 2.847 1.102 -3.166
H 3.155 -1.330 -3.123
H 1.983 -1.107 -4.416
H 0.159 -1.784 -3.015
H 1.419 -2.760 -2.290
H -0.772 -2.304 0.583
H -0.982 -2.220 2.265

CN(C)CC(C)(C)[C@H]1[C@H]([N+](=O)[O-])CCN1/C=N\O, C11H22N4O3

Vibrational wavenumbers, cm⁻¹: 24, 36, 43, 58, 62, 96, 124, 158, 176, 194, 214, 229, 237, 252, 263, 280, 291, 297, 317, 327, 341, 372, 374, 400, 433, 444, 483, 512, 548, 566, 572, 676, 724, 765, 819, 833, 848, 874, 882, 899, 921, 932, 937, 947, 962, 976, 1000, 1020, 1040, 1061, 1081, 1088, 1114, 1122, 1155, 1187, 1189, 1217, 1230, 1233, 1263, 1266, 1281, 1301, 1304, 1319, 1346, 1351, 1354, 1366, 1378, 1400, 1404, 1404, 1411, 1419, 1430, 1445, 1470, 1482, 1491, 1498, 1500, 1502, 1508, 1512, 1518, 1524, 1526, 1530, 1607, 1716, 2932, 2943, 2951, 3028, 3035, 3054, 3075, 3078, 3081, 3089, 3095, 3103, 3106, 3111, 3118, 3124, 3131, 3144, 3166, 3167, 3187, 3854
Zero-point energy: 217.1 kcal/mol
Entropy at 298.15 K (vibrations below 60 cm^-1 counted as 60): 587.8 J/(mol K)
Rotational constants (GHz): 0.474, 0.381, 0.285

40
C11H22N4O3
C -2.531 -0.021 2.137
N -2.186 0.094 0.724
C -3.404 0.363 -0.025
C -1.178 1.136 0.549
C -0.233 0.997 -0.660
C -0.963 1.158 -1.996
C 0.798 2.116 -0.517
C 0.424 -0.403 -0.611
C 1.487 -0.620 -1.699
N 1.349 -2.034 -2.183
O 0.642 -2.214 -3.164
O 1.906 -2.915 -1.546
C 2.822 -0.397 -1.009
C 2.595 -0.756 0.458
N 1.136 -0.672 0.637
C 0.506 -1.478 1.555
N 0.873 -1.786 2.743
O 2.081 -1.132 3.097
H -3.265 -0.815 2.265
H -2.962 0.911 2.532
H -1.648 -0.271 2.720
H -3.854 1.326 0.263
H -3.216 0.381 -1.093
H -4.128 -0.424 0.177
H -1.649 2.132 0.499
H -0.547 1.130 1.438
H -1.529 0.266 -2.262
H -0.261 1.350 -2.807
H -1.649 2.004 -1.955
H 1.403 1.978 0.380
H 0.292 3.079 -0.438
H 1.457 2.167 -1.383
H -0.389 -1.123 -0.728
H 1.328 -0.016 -2.583
H 3.084 0.653 -1.115
H 3.613 -0.993 -1.457
H 3.113 -0.078 1.130
H 2.927 -1.770 0.670
H -0.457 -1.876 1.263
H 2.213 -1.449 3.992